Reaction enthalpies from bond strengths, computed (isolated molecules, 298.15 K, bond dissociation enthalpies in kJ/mol, ±2 kJ/mol)

Cc1ccnc(S)c1 + water, O -> Oc1ccnc(S)c1 + methane, C; broken C-C in Cc1ccnc(S)c1 434, O-H in water, O 496; formed C-O in Oc1ccnc(S)c1 472, C-H in methane, C 438; ΔH 930 - 910 = 20 kJ/mol

Clc1ccncc1 + chloromethane, CCl -> methane, C + Clc1ccnc(Cl)c1; broken H-C in Clc1ccncc1 450, C-Cl in chloromethane, CCl 350; formed H-C in methane, C 438, C-Cl in Clc1ccnc(Cl)c1 387; ΔH 800 - 825 = -25 kJ/mol

N#Cc1cc(F)ccn1 + hydrogen sulfide, S -> N#Cc1cc(S)ccn1 + hydrogen fluoride, F; broken C-F in N#Cc1cc(F)ccn1 527, S-H in hydrogen sulfide, S 380; formed C-S in N#Cc1cc(S)ccn1 369, F-H in hydrogen fluoride, F 570; ΔH 907 - 939 = -32 kJ/mol

N#Cc1ccnc(F)c1 + methane, C -> acetonitrile, CC#N + 2-fluoropyridine, Fc1ccccn1; broken C-C in N#Cc1ccnc(F)c1 546, C-H in methane, C 438; formed C-C in acetonitrile, CC#N 512, C-H in 2-fluoropyridine, Fc1ccccn1 472; ΔH 984 - 984 = 0 kJ/mol

NCc1cc(F)ccn1 + ammonia, N -> Nc1cc(F)ccn1 + methylamine, CN; broken C-C in NCc1cc(F)ccn1 389, N-H in ammonia, N 449; formed C-N in Nc1cc(F)ccn1 443, C-H in methylamine, CN 388; ΔH 838 - 831 = 7 kJ/mol